**Acidities, calculated (gas phase, 298.15 K, machine-learned potential, ±0.02 eV)**

CN(CB(O)O)N=O:

ion formed        atom  deprotonation enthalpy (eV)
CN(CB([O-])O)N=O  O     15.288

CN(CCC#N)N=O:

ion formed        atom  deprotonation enthalpy (eV)
CN(C[CH-]C#N)N=O  C     15.450

CN(CCCO)N=O:

ion formed      atom  deprotonation enthalpy (eV)
CN(CCC[O-])N=O  O     15.797